Calculated positions (Å) and forces (eV/Å, ±0.009), a distorted molecule. Atoms in the order of the SMILES, hydrogens last

**Fc1ccc(/C=C/C=C\C=C/[SiH3])cc1**

Energy above the relaxed shape: 0.482 eV

Positions:
F1 -4.150 2.199 4.254
C2 -3.332 2.029 3.243
C3 -2.671 0.787 3.119
C4 -1.861 0.579 2.075
C5 -1.677 1.575 1.040
C6 -0.742 1.398 -0.082
C7 0.031 0.304 -0.347
C8 0.852 0.244 -1.506
C9 1.706 -0.761 -1.829
C10 1.911 -1.984 -1.091
C11 2.737 -2.954 -1.488
Si12 3.822 -3.098 -2.979
C13 -2.318 2.777 1.196
C14 -3.178 2.995 2.289
H15 -2.789 0.040 3.908
H16 -1.318 -0.364 1.967
H17 -0.780 2.152 -0.798
H18 0.048 -0.524 0.372
H19 0.809 1.119 -2.172
H20 2.316 -0.616 -2.812
H21 1.392 -2.071 -0.187
H22 2.749 -3.830 -0.804
H23 4.073 -1.789 -3.621
H24 3.219 -3.939 -3.983
H25 5.095 -3.685 -2.622
H26 -2.227 3.522 0.499
H27 -3.701 3.915 2.417

Forces:
F1 -0.683 0.312 0.971
C2 0.843 -1.107 -1.155
C3 -1.054 0.412 1.849
C4 1.541 0.023 -2.582
C5 0.896 -1.233 0.826
C6 -0.321 -2.069 1.037
C7 -0.818 0.536 1.119
C8 0.594 0.160 -0.677
C9 0.906 0.746 -2.097
C10 0.451 1.015 -1.244
C11 0.281 -1.511 0.708
Si12 -0.143 0.802 -0.025
C13 -1.104 -1.148 1.859
C14 0.293 0.031 -0.085
H15 -0.059 0.265 -0.308
H16 -0.295 0.324 0.158
H17 0.136 1.325 -1.126
H18 0.010 0.321 -0.360
H19 0.014 -0.451 0.284
H20 -1.157 -0.395 1.928
H21 -0.731 -0.282 1.198
H22 0.151 0.491 -0.502
H23 0.023 -0.020 0.077
H24 -0.350 -0.473 -0.433
H25 0.468 -0.227 0.248
H26 0.339 1.656 -1.603
H27 -0.230 0.494 -0.063